Distorted molecules: computed positions (Å) and forces (kcal/mol/Å, ±0.2); atoms in the order of the SMILES, hydrogens last

# C=C(C)C[C@@H](Cl)CO

Energy above the relaxed shape: 5.6 kcal/mol

19
positions, forces
C -1.517 -1.747 0.161 18.0 10.7 -77.2
C -0.374 -1.176 0.496 18.8 17.3 22.3
C -0.020 -0.897 1.938 -9.0 -21.1 0.9
C 0.672 -0.751 -0.494 9.3 -3.6 -13.5
C 0.938 0.750 -0.516 -23.0 5.6 -10.9
Cl 2.276 1.139 -1.645 4.0 -4.2 -2.4
C -0.284 1.566 -0.986 -2.9 -17.5 49.6
O -0.021 2.936 -0.912 4.7 7.1 -15.6
H -2.278 -2.015 0.787 -35.1 -14.8 43.9
H -1.760 -1.877 -0.917 7.2 -0.1 18.7
H -0.786 -1.300 2.593 -1.5 -2.6 1.8
H 0.068 0.136 2.191 1.0 20.2 -3.6
H 0.925 -1.356 2.217 4.0 -3.4 -1.8
H 1.632 -1.237 -0.245 -8.8 0.4 -4.1
H 0.385 -1.036 -1.519 3.0 -2.5 7.6
H 1.266 1.136 0.428 3.2 2.2 12.0
H -0.596 1.185 -1.942 -3.5 3.2 -16.5
H -1.116 1.379 -0.253 16.8 1.9 -16.4
H 0.731 3.104 -1.500 -6.1 1.3 5.5

# O=C/C=C\OCC(=O)O

Energy above the relaxed shape: 25.9 kcal/mol

15
positions, forces
O 1.215 -2.719 2.691 168.5 -318.5 222.2
C 0.786 -1.913 2.131 -159.1 288.8 -197.0
C 1.444 -1.307 0.977 -0.5 19.1 -20.0
C 0.920 -0.289 0.283 5.3 -2.8 -0.6
O -0.262 0.280 0.616 -2.5 1.9 0.1
C -0.682 1.330 -0.214 0.1 -1.6 0.7
C -1.112 0.841 -1.581 0.2 1.3 1.1
O -0.950 -0.265 -2.006 -0.2 -1.0 -0.8
O -1.691 1.843 -2.267 -0.2 -0.2 -0.8
H -0.195 -1.497 2.407 -12.1 12.1 -4.1
H 2.398 -1.709 0.671 0.5 -0.3 -0.1
H 1.425 0.135 -0.577 -0.3 0.8 -0.6
H -1.528 1.807 0.274 0.0 0.1 -0.1
H 0.101 2.081 -0.345 0.3 0.3 -0.2
H -1.927 1.489 -3.135 0.1 0.1 0.3

# C#CC/C=C/CS

Energy above the relaxed shape: 73.9 kcal/mol

15
positions, forces
C -0.687 -2.451 1.656 198.0 -385.6 289.7
C -0.996 -1.567 1.114 -191.6 388.2 -235.8
C -1.773 -0.426 0.267 97.1 -138.0 27.4
C -0.764 0.175 -0.580 37.4 41.2 24.7
C 0.601 0.144 -0.401 -89.3 54.8 -102.6
C 1.424 0.978 -1.337 10.3 37.6 40.6
S 2.614 1.986 -0.184 25.8 -38.2 -42.7
H -0.041 -3.131 2.464 -57.1 44.3 -68.8
H -2.428 -1.043 -0.269 -17.9 -26.0 -37.5
H -2.485 0.063 0.785 -30.9 61.0 54.2
H -1.246 0.958 -1.115 9.6 13.2 -31.6
H 1.043 -0.429 0.279 39.9 -54.9 58.9
H 2.161 0.504 -1.971 -1.8 -10.1 -0.7
H 0.820 1.692 -1.925 7.7 -11.4 6.7
H 1.811 2.763 0.427 -37.3 23.7 17.6

# C=CCCOC(=O)/C=C/N(C)C

Energy above the relaxed shape: 7.7 kcal/mol

27
positions, forces
C 2.683 -3.526 3.486 -0.2 0.4 -0.4
C 2.494 -2.305 2.989 1.2 -0.4 -1.0
C 1.589 -1.988 1.840 3.4 -0.3 3.6
C 0.442 -1.096 2.288 4.3 -22.8 28.6
O -0.455 -0.861 1.269 10.3 75.7 -72.5
C 0.010 0.275 0.424 -11.6 -27.1 17.9
O 1.030 0.888 0.654 -17.2 -16.8 4.3
C -0.922 0.525 -0.667 -0.4 -8.7 9.1
C -0.643 1.536 -1.522 0.9 2.1 -2.0
N -1.343 1.886 -2.626 1.3 -0.9 2.9
C -1.163 3.207 -3.187 0.0 1.0 -0.8
C -2.601 1.231 -2.895 -1.4 -1.4 -0.1
H 2.183 -4.387 3.059 0.2 0.1 0.1
H 3.342 -3.698 4.324 0.1 -0.1 0.4
H 3.011 -1.464 3.440 -0.1 -0.4 0.1
H 1.188 -2.907 1.411 -0.5 0.2 0.0
H 2.143 -1.459 1.064 0.3 -0.2 -0.7
H 0.822 -0.183 2.744 -1.1 2.2 -1.7
H -0.198 -1.618 2.995 9.5 -3.1 12.1
H -1.794 -0.104 -0.746 0.3 0.0 0.4
H 0.246 2.125 -1.331 -0.3 0.3 -0.5
H -1.871 3.929 -2.768 0.1 -0.3 0.1
H -1.303 3.172 -4.266 0.1 -0.1 0.4
H -0.154 3.551 -2.979 0.2 0.1 0.0
H -2.467 0.150 -2.875 0.0 0.7 -0.1
H -2.947 1.520 -3.885 0.2 0.0 0.2
H -3.366 1.499 -2.159 0.4 0.1 -0.2

# NC/C=C\OCC(N)=O

Energy above the relaxed shape: 22.2 kcal/mol

19
positions, forces
N 0.416 -2.081 0.183 5.2 32.3 37.2
C -0.359 -1.635 1.395 -35.2 6.0 -26.3
C 0.133 -0.297 1.852 38.6 -34.4 67.1
C -0.155 0.797 1.196 26.0 37.3 21.5
O -1.018 0.776 0.231 -42.5 41.7 -109.2
C -0.797 1.844 -0.882 63.2 7.8 108.5
C 0.315 1.516 -1.810 -20.1 -93.1 11.0
N 0.703 0.193 -1.765 42.2 43.1 -63.9
O 0.648 2.281 -2.655 20.6 40.9 -28.6
H 0.056 -2.955 -0.094 -7.0 -29.4 -10.6
H 1.363 -2.217 0.529 -0.3 -4.6 -8.5
H -0.437 -2.376 2.183 14.0 -2.4 6.4
H -1.427 -1.533 1.069 20.1 1.4 0.9
H 0.764 -0.220 2.811 -22.3 -2.6 -41.0
H 0.232 1.783 1.413 6.7 1.0 10.0
H -1.670 1.993 -1.389 -53.7 0.8 -24.8
H -0.454 2.828 -0.392 -19.9 -31.5 -8.3
H 1.390 -0.069 -2.505 -21.5 9.1 25.9
H 0.483 -0.494 -1.105 -14.1 -23.4 32.6

# C#CCCNC(=O)C[C@@H]1CO1

Energy above the relaxed shape: 46.5 kcal/mol

22
positions, forces
C -2.767 -0.451 -1.346 -0.1 0.2 -0.2
C -2.178 -1.113 -0.528 0.0 0.0 0.0
C -1.411 -1.908 0.427 -0.2 0.0 0.1
C 0.039 -2.099 -0.025 -0.8 -1.1 -2.8
N 0.760 -0.851 -0.146 -19.3 -31.0 2.8
C 1.185 -0.198 0.962 -23.7 -42.0 -39.2
O 1.059 -0.655 2.088 8.8 18.2 -4.3
C 1.844 0.988 0.423 46.5 91.4 201.8
C 1.195 2.133 -0.149 -17.7 0.9 -40.6
C -0.246 2.152 -0.377 0.7 -6.9 -0.7
O 0.655 1.686 -1.400 -22.4 17.3 -27.2
H -3.297 0.126 -2.062 0.0 0.0 0.0
H -1.881 -2.885 0.548 -0.1 -0.1 0.2
H -1.411 -1.422 1.403 -0.1 0.1 0.1
H 0.554 -2.717 0.708 0.1 0.4 -0.2
H 0.067 -2.599 -0.990 -0.5 -1.1 -0.5
H 0.711 -0.321 -1.004 -0.4 -1.1 -0.5
H 2.871 0.900 0.268 34.1 -12.8 -27.2
H 2.081 1.559 1.695 -9.4 -28.8 -68.2
H 1.723 3.077 -0.234 4.0 -4.6 5.3
H -0.735 3.088 -0.609 1.0 0.7 1.1
H -0.869 1.379 0.053 -0.5 0.5 0.3

# COC[C@@H]1C=CCC[C@H]1c1ccc(Cl)cc1

Energy above the relaxed shape: 13.4 kcal/mol

33
positions, forces
C -1.525 2.722 1.896 -18.1 10.1 -49.4
O -1.223 1.999 0.705 25.6 7.3 10.7
C 0.194 1.816 0.631 -20.6 -33.3 7.6
C 0.522 1.041 -0.599 16.2 -1.1 -52.1
C 0.207 1.838 -1.862 12.6 47.6 15.1
C -0.320 1.410 -3.000 -5.3 -5.1 -0.6
C -0.668 -0.014 -3.169 -3.5 -37.1 -23.8
C -0.036 -0.928 -2.102 34.5 29.2 -9.4
C -0.195 -0.298 -0.708 -28.4 -1.2 -6.6
C 0.193 -1.219 0.365 54.3 -35.8 38.9
C 1.542 -1.756 0.439 -55.8 27.1 -11.0
C 1.941 -2.568 1.461 1.0 -20.8 17.6
C 1.014 -2.912 2.455 -3.7 8.2 11.8
Cl 1.524 -3.946 3.798 -5.7 9.8 -15.5
C -0.284 -2.371 2.461 52.9 -19.6 -12.8
C -0.656 -1.555 1.424 10.1 7.1 -30.4
H -1.231 2.196 2.738 12.9 -26.8 40.0
H -1.036 3.687 1.902 1.3 8.8 -1.7
H -2.598 2.830 1.866 -5.9 5.9 6.4
H 0.730 2.725 0.670 8.9 32.5 -4.8
H 0.563 1.237 1.478 -5.5 -3.4 9.0
H 1.629 0.867 -0.640 -15.8 1.5 8.1
H 0.437 2.929 -1.792 -3.6 -20.3 0.3
H -0.566 2.079 -3.826 5.6 -0.4 8.1
H -0.396 -0.368 -4.201 -0.3 6.3 20.3
H -1.749 -0.159 -3.144 -4.8 3.9 2.0
H 1.075 -0.982 -2.336 -26.3 -5.0 6.5
H -0.459 -1.922 -2.110 -1.3 -5.7 -2.1
H -1.275 -0.097 -0.562 9.2 1.4 -4.0
H 2.207 -1.495 -0.347 14.5 1.9 -10.6
H 2.944 -2.988 1.482 -5.2 2.7 1.8
H -0.933 -2.652 3.224 -24.5 -6.6 25.6
H -1.646 -1.205 1.349 -25.5 10.9 4.9

# CC(=O)C[C@@H](O)[C@@H](O)Cc1ccc(N)cc1

Energy above the relaxed shape: 168.3 kcal/mol

33
positions, forces
C 2.878 -2.708 4.034 -125.0 -98.2 -30.2
C 1.865 -1.791 3.799 -41.3 164.2 -74.9
O 1.459 -0.980 4.612 -12.5 -19.5 20.8
C 1.548 -1.297 2.220 116.8 87.1 131.4
C 0.585 -0.256 2.070 -154.8 21.6 -17.3
O 0.862 1.035 2.750 -13.3 -37.2 -92.8
C 0.209 0.040 0.487 -24.7 -100.1 85.7
O -0.024 -1.395 -0.062 16.8 60.6 31.2
C -1.056 0.878 0.347 23.0 -90.4 -57.9
C -1.270 1.054 -1.106 14.9 34.8 16.3
C -2.147 0.372 -1.874 -92.5 -95.1 26.3
C -2.455 0.527 -3.283 -6.0 -48.3 61.5
C -1.634 1.402 -3.891 -10.6 16.1 -89.1
N -1.799 1.700 -5.452 -96.7 -84.7 139.7
C -0.706 2.020 -3.086 72.8 136.2 -78.5
C -0.487 2.016 -1.716 -78.6 -72.3 -101.3
H 3.102 -2.698 4.985 32.0 -10.0 109.8
H 2.219 -3.605 3.709 36.8 4.0 20.3
H 3.610 -2.673 3.402 98.9 7.8 -83.6
H 2.546 -0.871 1.904 -12.2 -11.8 8.5
H 1.430 -2.097 1.737 -36.2 -138.4 -102.3
H -0.547 -0.799 2.534 68.1 42.9 -25.0
H 0.945 0.627 3.560 12.9 -11.2 86.2
H 1.155 0.382 0.199 21.6 24.7 -37.1
H -0.293 -1.243 -0.961 -5.0 0.5 -14.9
H -1.901 0.430 0.783 -17.6 -21.4 19.7
H -0.846 1.721 0.811 15.2 98.5 46.6
H -2.763 -0.482 -1.161 32.9 53.8 -57.3
H -3.174 -0.155 -3.774 9.2 16.8 9.2
H -2.291 0.784 -5.772 53.1 59.8 -7.2
H -0.996 2.153 -5.685 60.5 9.7 -46.4
H -0.156 2.962 -3.813 -25.3 -62.4 56.2
H 0.139 2.633 -1.274 66.7 61.7 46.5